# Conformers (calculated, isolated molecules, atoms numbered as in the SMILES, hydrogens last, ±0.4 kJ/mol)

## CO[C@@]1(/N=N/c2cncnn2)CCN[C@@H]1C/C=N/O

conformer  shape                                                                                              energy above the lowest (kJ/mol)
1          C1-O2-C3-N4 -66°; O2-C3-N4-N5 147°; N4-N5-C6-C7 -27°; N14-C15-C16-C17 72°; C15-C16-C17-N18 -5°     0.0
2          C1-O2-C3-N4 -64°; O2-C3-N4-N5 161°; N4-N5-C6-C7 -14°; N14-C15-C16-C17 171°; C15-C16-C17-N18 136°   1.5
3          C1-O2-C3-N4 -60°; O2-C3-N4-N5 156°; N4-N5-C6-C7 -30°; N14-C15-C16-C17 -176°; C15-C16-C17-N18 130°  2.5
4          C1-O2-C3-N4 72°; O2-C3-N4-N5 5°; N4-N5-C6-C7 -31°; N14-C15-C16-C17 70°; C15-C16-C17-N18 -2°        4.6

## CO[C@@]1(NC(=O)[C@@H]2NC[C@H]3NCCC[C@@H]3O2)NCCS1

conformer  shape                                                                                                                                                                                                                      energy above the lowest (kJ/mol)
1          C1-O2-C3-N4 64°; O2-C3-N4-C5 -88°; C3-N4-C5-O6 -8°; N4-C5-C7-N8 91°; C5 on C7 equatorial; N11 on C10 equatorial; C14 on C15 equatorial; C9 on C10 equatorial; O16 on C15 equatorial                                        0.0
2          C1-O2-C3-N4 -42°; O2-C3-N4-C5 -69°; C3-N4-C5-O6 3°; N4-C5-C7-N8 128°; C5 on C7 equatorial; N11 on C10 equatorial; C14 on C15 equatorial; C9 on C10 equatorial; O16 on C15 equatorial                                       1.4
3          C1-O2-C3-N4 64°; O2-C3-N4-C5 -90°; C3-N4-C5-O6 -3°; N4-C5-C7-N8 -35°; C5 on C7 equatorial; N11 on C10 equatorial; C14 on C15 equatorial; C9 on C10 equatorial; O16 on C15 equatorial                                       4.7
4          C1-O2-C3-N4 57°; O2-C3-N4-C5 69°; C3-N4-C5-O6 -9°; N4-C5-C7-N8 30°; C5 on C7 equatorial; N11 on C10 equatorial; C14 on C15 equatorial; C9 on C10 equatorial; O16 on C15 equatorial                                         6.9
5          C1-O2-C3-N4 -166°; O2-C3-N4-C5 -169°; C3-N4-C5-O6 177°; N4-C5-C7-N8 87°; C5 on C7 equatorial; N11 on C10 equatorial; C14 on C15 equatorial; C9 on C10 equatorial; O16 on C15 equatorial; hydrogen bond N17-H···O16 2.06 Å  13.6

## CO[C@@]1(NC(=O)[C@@H]2NC[C@H]3NCCC[C@H]3O2)NCCS1

conformer  shape                                                                                                   energy above the lowest (kJ/mol)
1          C1-O2-C3-N4 -180°; O2-C3-N4-C5 171°; C3-N4-C5-O6 -8°; N4-C5-C7-N8 100°                                  0.0
2          C1-O2-C3-N4 -175°; O2-C3-N4-C5 75°; C3-N4-C5-O6 8°; N4-C5-C7-N8 -25°; hydrogen bond N17-H···O6 2.07 Å   3.8
3          C1-O2-C3-N4 51°; O2-C3-N4-C5 53°; C3-N4-C5-O6 -5°; N4-C5-C7-N8 126°                                     4.1
4          C1-O2-C3-N4 -73°; O2-C3-N4-C5 153°; C3-N4-C5-O6 -1°; N4-C5-C7-N8 179°; hydrogen bond N17-H···O6 1.94 Å  11.4
5          C1-O2-C3-N4 -67°; O2-C3-N4-C5 97°; C3-N4-C5-O6 -1°; N4-C5-C7-N8 158°; hydrogen bond N17-H···O6 1.98 Å   15.0

## CO[C@@]1(NC(=O)[C@H]2NC[C@@H]3NCCC[C@H]3O2)NCCS1

conformer  shape                                                                                                                                                                                energy above the lowest (kJ/mol)
1          C1-O2-C3-N4 48°; O2-C3-N4-C5 55°; C3-N4-C5-O6 -13°; N4-C5-C7-N8 20°; C5 on C7 equatorial; N11 on C10 equatorial; C14 on C15 equatorial; C9 on C10 equatorial; O16 on C15 equatorial  0.0
2          C1-O2-C3-N4 56°; O2-C3-N4-C5 75°; C3-N4-C5-O6 -13°; N4-C5-C7-N8 -139°; hydrogen bond N4-H···O16 2.10 Å                                                                               1.7
3          C1-O2-C3-N4 -176°; O2-C3-N4-C5 77°; C3-N4-C5-O6 4°; N4-C5-C7-N8 -130°; hydrogen bond N17-H···O6 2.08 Å                                                                               2.5
4          C1-O2-C3-N4 -69°; O2-C3-N4-C5 173°; C3-N4-C5-O6 -12°; N4-C5-C7-N8 -125°; hydrogen bond N17-H···O6 2.01 Å                                                                             3.4
5          C1-O2-C3-N4 -69°; O2-C3-N4-C5 173°; C3-N4-C5-O6 -14°; N4-C5-C7-N8 -43°; hydrogen bond N17-H···O6 2.00 Å                                                                              12.8

## CO[C@@]1(NC(=O)c2ccccc2N)CCOCN1

conformer  shape                                                                                                                                                                                              energy above the lowest (kJ/mol)
1          C1-O2-C3-N4 72°; O2-C3-N4-C5 -175°; C3-N4-C5-O6 10°; N4-C5-C7-C8 30°; C11-C12-N13-H27 159°; O2 on C3 axial; N4 on C3 equatorial; hydrogen bond N13-H···O6 1.96 Å; hydrogen bond N18-H···O6 2.07 Å  0.0
2          C1-O2-C3-N4 -69°; O2-C3-N4-C5 96°; C3-N4-C5-O6 9°; N4-C5-C7-C8 32°; C11-C12-N13-H27 20°; O2 on C3 axial; N4 on C3 equatorial; hydrogen bond N13-H···O6 1.97 Å                                      12.5
3          C1-O2-C3-N4 50°; O2-C3-N4-C5 58°; C3-N4-C5-O6 10°; N4-C5-C7-C8 -27°; C11-C12-N13-H27 -159°; hydrogen bond N13-H···O6 1.96 Å                                                                        29.2
4          C1-O2-C3-N4 70°; O2-C3-N4-C5 161°; C3-N4-C5-O6 -134°; N4-C5-C7-C8 52°; C11-C12-N13-H27 18°; O2 on C3 axial; N4 on C3 equatorial; hydrogen bond N13-H···O6 2.16 Å                                   29.5

## CO[C@@]1(NC(=O)c2cccs2)[C@@H](C)C[C@]1(N)SC

conformer  shape                                                                                         energy above the lowest (kJ/mol)
1          C1-O2-C3-N4 -50°; O2-C3-N4-C5 100°; C3-N4-C5-O6 -11°; N4-C5-C7-C8 -18°; C14-C15-N16-H32 59°   0.0
2          C1-O2-C3-N4 47°; O2-C3-N4-C5 70°; C3-N4-C5-O6 -7°; N4-C5-C7-C8 -2°; C14-C15-N16-H32 -46°      2.6
3          C1-O2-C3-N4 36°; O2-C3-N4-C5 76°; C3-N4-C5-O6 -5°; N4-C5-C7-C8 -4°; C14-C15-N16-H32 -62°      8.9
4          C1-O2-C3-N4 44°; O2-C3-N4-C5 -85°; C3-N4-C5-O6 6°; N4-C5-C7-C8 180°; C14-C15-N16-H32 170°     10.3
5          C1-O2-C3-N4 -50°; O2-C3-N4-C5 98°; C3-N4-C5-O6 -11°; N4-C5-C7-C8 176°; C14-C15-N16-H32 -179°  11.0